**Computed electron affinities of radicals (gas phase, 298.15 K, ±0.5 kcal/mol)**

radical	anion	electron affinity (kcal/mol)
C=Cc1ccc([S])o1	C=Cc1ccc([S-])o1	51.8
[CH2]S(=O)(=O)Oc1ccc(C=C)o1	C=Cc1ccc(OS([CH2-])(=O)=O)o1	70.1